## Bond lengths and angles (computed, gas phase, atoms numbered as in the SMILES, hydrogens last)

### CC(=O)O[C@@H](C)C=O

bond: length (Å)
C1-C2: 1.497
C2=O3: 1.204
C2-O4: 1.351
O4-C5: 1.435
C5-C6: 1.513
C5-C7: 1.517
C7=O8: 1.203
C1-H9: 1.087
C1-H10: 1.089
C1-H11: 1.084
C5-H12: 1.089
C6-H13: 1.087
C6-H14: 1.087
C6-H15: 1.089
C7-H16: 1.104

angle: value (degrees)
C1-C2-O3: 126.0
C1-C2-O4: 111.3
O3-C2-O4: 122.7
C2-O4-C5: 114.5
O4-C5-C6: 107.2
O4-C5-C7: 110.1
C6-C5-C7: 110.7
C5-C7-O8: 122.2

### NC(=O)CC(=O)/C=C\c1ccccc1

bond: length (Å)
N1-C2: 1.350
C2=O3: 1.216
C2-C4: 1.525
C4-C5: 1.517
C5=O6: 1.221
C5-C7: 1.481
C7=C8: 1.344
C8-C9: 1.466
C9:C10: 1.399
C10:C11: 1.387
C11:C12: 1.392
C12:C13: 1.390
C13:C14: 1.389
C14:C9: 1.397
N1-H15: 1.003
N1-H16: 1.006
C4-H17: 1.084
C4-H18: 1.094
C7-H19: 1.083
C8-H20: 1.085
C10-H21: 1.082
C11-H22: 1.081
C12-H23: 1.080
C13-H24: 1.080
C14-H25: 1.083

angle: value (degrees)
N1-C2-O3: 123.7
N1-C2-C4: 115.7
O3-C2-C4: 120.6
C2-C4-C5: 116.9
C4-C5-O6: 120.9
C4-C5-C7: 119.6
O6-C5-C7: 119.2
C5-C7-C8: 127.9
C7-C8-C9: 127.8
C8-C9-C10: 119.3
C8-C9-C14: 121.9
C10-C9-C14: 118.8
C9-C10-C11: 120.6
C10-C11-C12: 120.0

### O=[N+]([O-])[C@@H]1C=N1

bond: length (Å)
O1=N2: 1.220
N2-O3: 1.219
N2-C4: 1.478
C4-C5: 1.432
C5=N6: 1.255
N6-C4: 1.503
C4-H7: 1.077
C5-H8: 1.076

angle: value (degrees)
O1-N2-O3: 126.4
O1-N2-C4: 116.0
O3-N2-C4: 117.6
N2-C4-C5: 118.0
N2-C4-N6: 115.2
C5-C4-N6: 50.6
C4-C5-N6: 67.6
C5-N6-C4: 61.8

### C[C@@H]1CCCc2cc(Cl)c(/C=N\O)c(NN)c21

bond: length (Å)
C1-C2: 1.533
C2-C3: 1.528
C3-C4: 1.520
C4-C5: 1.519
C5-C6: 1.511
C6:C7: 1.396
C7:C8: 1.377
C8-Cl9: 1.736
C8:C10: 1.397
C10-C11: 1.478
C11=N12: 1.279
N12-O13: 1.407
C10:C14: 1.403
C14-N15: 1.414
N15-N16: 1.431
C14:C17: 1.411
C17-C2: 1.517
C17:C6: 1.398
C1-H18: 1.090
C1-H19: 1.088
C1-H20: 1.091
C2-H21: 1.087
C3-H22: 1.091
C3-H23: 1.094
C4-H24: 1.090
C4-H25: 1.092
C5-H26: 1.091
C5-H27: 1.095
C7-H28: 1.081
C11-H29: 1.083
O13-H30: 0.960
N15-H31: 1.011
N16-H32: 1.011
N16-H33: 1.014

angle: value (degrees)
C1-C2-C3: 111.3
C1-C2-C17: 109.8
C3-C2-C17: 111.9
C2-C3-C4: 111.8
C3-C4-C5: 109.1
C4-C5-C6: 113.2
C5-C6-C7: 117.5
C5-C6-C17: 122.0
C7-C6-C17: 120.4
C6-C7-C8: 119.9
C7-C8-Cl9: 118.9
C7-C8-C10: 121.5
Cl9-C8-C10: 119.6
C8-C10-C11: 118.3

### COc1ccc(/C=C/C=C/C2CC2)cc1

bond: length (Å)
C1-O2: 1.414
O2-C3: 1.359
C3:C4: 1.390
C4:C5: 1.394
C5:C6: 1.393
C6-C7: 1.461
C7=C8: 1.345
C8-C9: 1.448
C9=C10: 1.342
C10-C11: 1.478
C11-C12: 1.512
C12-C13: 1.503
C6:C14: 1.405
C14:C15: 1.379
C15:C3: 1.399
C13-C11: 1.499
C1-H16: 1.085
C1-H17: 1.091
C1-H18: 1.091
C4-H19: 1.079
C5-H20: 1.083
C7-H21: 1.086
C8-H22: 1.084
C9-H23: 1.085
C10-H24: 1.086
C11-H25: 1.082
C12-H26: 1.079
C12-H27: 1.080
C13-H28: 1.079
C13-H29: 1.079
C14-H30: 1.081
C15-H31: 1.081

angle: value (degrees)
C1-O2-C3: 116.8
O2-C3-C4: 124.7
O2-C3-C15: 115.7
C4-C3-C15: 119.6
C3-C4-C5: 119.3
C4-C5-C6: 122.1
C5-C6-C7: 119.2
C5-C6-C14: 117.4
C7-C6-C14: 123.4
C6-C7-C8: 127.0
C7-C8-C9: 123.1
C8-C9-C10: 123.5
C9-C10-C11: 125.8
C10-C11-C12: 119.5

### CC(=O)N[C@@H]1[C@@H](C#N)CCC[C@@]1([P@@](CN)CCl)C(C)(C)C/C=N/O

bond: length (Å)
C1-C2: 1.507
C2=O3: 1.220
C2-N4: 1.363
N4-C5: 1.443
C5-C6: 1.544
C6-C7: 1.464
C7#N8: 1.157
C6-C9: 1.527
C9-C10: 1.519
C10-C11: 1.528
C11-C12: 1.554
C12-P13: 1.910
P13-C14: 1.855
C14-N15: 1.464
P13-C16: 1.846
C16-Cl17: 1.804
C12-C18: 1.604
C18-C19: 1.535
C18-C20: 1.535
C18-C21: 1.554
C21-C22: 1.493
C22=N23: 1.274
N23-O24: 1.405
C12-C5: 1.551
C1-H25: 1.086
C1-H26: 1.089
C1-H27: 1.089
N4-H28: 1.015
C5-H29: 1.091
C6-H30: 1.092
C9-H31: 1.093
C9-H32: 1.089
C10-H33: 1.091
C10-H34: 1.087
C11-H35: 1.091
C11-H36: 1.092
C14-H37: 1.096
C14-H38: 1.090
N15-H39: 1.012
N15-H40: 1.012
C16-H41: 1.086
C16-H42: 1.087
C19-H43: 1.090
C19-H44: 1.091
C19-H45: 1.088
C20-H46: 1.089
C20-H47: 1.090
C20-H48: 1.089
C21-H49: 1.087
C21-H50: 1.090
C22-H51: 1.087
O24-H52: 0.959

angle: value (degrees)
C1-C2-O3: 122.3
C1-C2-N4: 114.7
O3-C2-N4: 123.0
C2-N4-C5: 120.8
N4-C5-C6: 111.9
N4-C5-C12: 115.2
C6-C5-C12: 111.8
C5-C6-C7: 110.8
C5-C6-C9: 109.3
C7-C6-C9: 111.5
C6-C7-N8: 178.2
C6-C9-C10: 108.5
C9-C10-C11: 112.9
C10-C11-C12: 118.0